Bonds broken and formed (computed, gas phase, 298.15 K, bond dissociation enthalpies in kJ/mol, ±2 kJ/mol)

Nc1ccncc1O + chloromethane (CCl) → methanol (CO) + Nc1ccncc1Cl: ΔH 21.4 kJ/mol
  broken: O-C in Nc1ccncc1O 467.7, C-Cl in chloromethane (CCl) 349.7
  formed: O-C in methanol (CO) 384.1, C-Cl in Nc1ccncc1Cl 411.9

CC(C)CC(N)CCl + hydrogen chloride (Cl) → CC(C)CCl + NCCCl: ΔH 34.1 kJ/mol
  broken: C-C in CC(C)CC(N)CCl 335.7, Cl-H in hydrogen chloride (Cl) 431.1
  formed: C-Cl in CC(C)CCl 357.7, C-H in NCCCl 375.0